# Isomers, computed (isolated molecules, 298.15 K, ±0.2 kcal/mol)

## C5H8N2O3

isomer: enthalpy above the lowest of these (kcal/mol)
O=[N+]([O-])/C=C/C=N/CCO: 0.0
O=[N+]([O-])/C=C\C=N\CCO: 2.0
O=[N+]([O-])/C=C/C=N\CCO: 3.2
O=[N+]([O-])/C=C\C=N/CCO: 6.4

## C11H11Cl

Cl/C=C\C=C/Cc1ccccc1: 1.4
Cl/C=C\C=C\Cc1ccccc1: 0.0
Cl/C=C/C=C\Cc1ccccc1: 1.7
Cl/C=C/C=C/Cc1ccccc1: 0.3